Acidities (calculated, gas phase, 298.15 K, from a machine-learned potential, ±0.02 eV)

**COCOCOC(C)=O**

ion formed	atom	deprotonation enthalpy (eV)
[CH2-]C(=O)OCOCOC	C	15.890

**COCOCS(C)(=O)=O**

ion formed	atom	deprotonation enthalpy (eV)
[CH2-]S(=O)(=O)COCOC	C	15.773
COCO[CH-]S(C)(=O)=O	C	15.882